Bonds broken and formed, calculated (isolated molecules, 298.15 K, bond dissociation enthalpies in kJ/mol, machine-learned potential, ±2 kJ/mol)

NNC(F)C(=O)O + hydrogen, [H][H] -> NNCF + formic acid, O=CO: ΔH -25.0 kJ/mol
  broken: C-C in NNC(F)C(=O)O 365.2, H-H in hydrogen, [H][H] 435.4
  formed: C-H in NNCF 414.0, C-H in formic acid, O=CO 411.6

Nc1ccc(C(NC2CO2)C(=O)O)cc1 + hydrogen, [H][H] -> O=C(O)CNC1CO1 + aniline, Nc1ccccc1: ΔH -23.7 kJ/mol
  broken: C-C in Nc1ccc(C(NC2CO2)C(=O)O)cc1 356.2, H-H in hydrogen, [H][H] 435.4
  formed: C-H in O=C(O)CNC1CO1 339.8, C-H in aniline, Nc1ccccc1 475.5

O=C(O)C(Cl)NC(F)F + water, O -> O=C(O)C(O)NC(F)F + hydrogen chloride, Cl: ΔH 3.1 kJ/mol
  broken: C-Cl in O=C(O)C(Cl)NC(F)F 274.8, O-H in water, O 496.4
  formed: C-O in O=C(O)C(O)NC(F)F 337.0, Cl-H in hydrogen chloride, Cl 431.1

O=C(O)C(NBr)C(F)F + methane, C -> COC(=O)C(NBr)C(F)F + hydrogen, [H][H]: ΔH 87.3 kJ/mol
  broken: O-H in O=C(O)C(NBr)C(F)F 464.2, C-H in methane, C 438.0
  formed: O-C in COC(=O)C(NBr)C(F)F 379.5, H-H in hydrogen, [H][H] 435.4

O=C(O)C(NBr)c1ccc(F)cc1 + chloromethane, CCl -> CNBr + O=C(O)C(Cl)c1ccc(F)cc1: ΔH 19.5 kJ/mol
  broken: N-C in O=C(O)C(NBr)c1ccc(F)cc1 251.2, C-Cl in chloromethane, CCl 349.7
  formed: N-C in CNBr 316.4, C-Cl in O=C(O)C(Cl)c1ccc(F)cc1 265.0